Isomers (computed, gas phase, 298.15 K)

C12H23N2O5P (±1.3 kJ/mol):

isomer	enthalpy above the lowest of these (kJ/mol)
COC(=O)[C@H]1CCC[C@H](NO)C[C@H]([P@@](C)C[N+](=O)[O-])C1	7.2
COC(=O)[C@H]1CCC[C@H](NO)C[C@@H]([P@@](C)C[N+](=O)[O-])C1	9.6
COC(=O)[C@H]1CCC[C@H](NO)C[C@H]([P@](C)C[N+](=O)[O-])C1	0.0
COC(=O)[C@H]1CCC[C@H](NO)C[C@@H]([P@](C)C[N+](=O)[O-])C1	8.0

C11H18N2O3S (±3 kJ/mol):

isomer	enthalpy above the lowest of these (kJ/mol)
Cc1cn(CCO)cc1S(=O)(=O)[C@H]1CCNC1	0.0
CO[C@H]1CCCC[C@H]1Sc1nonc1CCO	169.2

C16H21N3S (±1.3 kJ/mol):

isomer	enthalpy above the lowest of these (kJ/mol)
C(=C/c1ccc(CC[C@H]2CCCCS2)[nH]1)/c1cnc[nH]1	9.9
C(=C\c1ccc(CC[C@H]2CCCCS2)[nH]1)/c1cnc[nH]1	0.0

C7H15O2P (±0.8 kJ/mol):

isomer	enthalpy above the lowest of these (kJ/mol)
CP(C)C/C(O)=C/CCO	0.0
CP(C)C/C(O)=C\CCO	7.2

C13H18N2O2 (±1.1 kJ/mol):

isomer	enthalpy above the lowest of these (kJ/mol)
COc1ccc(/C=C\N(C)CNC(C)=O)cc1	14.9
COc1ccc(/C=C/N(C)CNC(C)=O)cc1	0.0

C13H16O (±1 kJ/mol):

isomer	enthalpy above the lowest of these (kJ/mol)
C=C(/C=C/C(C)C)Oc1ccccc1	0.0
C=C(/C=C\C(C)C)Oc1ccccc1	12.1